**Conformers of C=C(/C=C\c1ccc(C)cc1)CC(C)=O (computed, isolated molecules, atoms numbered as in the SMILES, hydrogens last, machine-learned potential, ±0.1 kcal/mol)**

| conformer | shape | ΔE (kcal/mol) |
| --- | --- | --- |
| 1 | C1-C2-C3-C4 174°; C3-C4-C5-C6 -65°; C1-C2-C12-C13 117°; C2-C12-C13-C14 165° | 0.00 |
| 2 | C1-C2-C3-C4 180°; C3-C4-C5-C6 117°; C1-C2-C12-C13 116°; C2-C12-C13-C14 -25° | 1.29 |
| 3 | C1-C2-C3-C4 -177°; C3-C4-C5-C6 114°; C1-C2-C12-C13 114°; C2-C12-C13-C14 -25° | 1.32 |
| 4 | C1-C2-C3-C4 155°; C3-C4-C5-C6 -41°; C1-C2-C12-C13 49°; C2-C12-C13-C14 76° | 1.61 |